**Conformers (calculated, isolated molecules, atoms numbered as in the SMILES, hydrogens last, from a machine-learned potential, ±0.4 kJ/mol)**

O=[N+]([O-])[C@]1([C@@H](OB(O)O)c2ccccc2)CCC[C@H](C(F)F)C1:

conformer: shape | ΔE (kJ/mol)
1: O1-N2-C4-C5 -100°; N2-C4-C5-O6 -71°; C4-C5-O6-B7 -133°; C5-O6-B7-O8 5°; O6-B7-O8-H25 -180°; N2 on C4 equatorial; C5 on C4 axial; C20 on C19 equatorial | 0.00
2: O1-N2-C4-C5 118°; N2-C4-C5-O6 172°; C4-C5-O6-B7 -166°; C5-O6-B7-O8 -9°; O6-B7-O8-H25 -11° | 18.26
3: O1-N2-C4-C5 -61°; N2-C4-C5-O6 175°; C4-C5-O6-B7 -166°; C5-O6-B7-O8 -7°; O6-B7-O8-H25 -11° | 18.70
4: O1-N2-C4-C5 -120°; N2-C4-C5-O6 64°; C4-C5-O6-B7 -147°; C5-O6-B7-O8 2°; O6-B7-O8-H25 178° | 27.20
5: O1-N2-C4-C5 -94°; N2-C4-C5-O6 -72°; C4-C5-O6-B7 -167°; C5-O6-B7-O8 -7°; O6-B7-O8-H25 -14° | 34.45

O=[N+]([O-])[C@]1([C@@H](OB(O)O)c2ccccc2)CCC[C@@H](C(F)F)C1:

1: O1-N2-C4-C5 -112°; N2-C4-C5-O6 58°; C4-C5-O6-B7 -151°; C5-O6-B7-O8 180°; O6-B7-O8-H25 -3°; N2 on C4 axial; C5 on C4 equatorial; C20 on C19 equatorial | 0.00
2: O1-N2-C4-C5 -95°; N2-C4-C5-O6 -67°; C4-C5-O6-B7 -142°; C5-O6-B7-O8 4°; O6-B7-O8-H25 180°; N2 on C4 axial; C5 on C4 equatorial; C20 on C19 equatorial | 6.10
3: O1-N2-C4-C5 110°; N2-C4-C5-O6 178°; C4-C5-O6-B7 -165°; C5-O6-B7-O8 173°; O6-B7-O8-H25 178°; N2 on C4 axial; C5 on C4 equatorial; C20 on C19 equatorial | 11.61
4: O1-N2-C4-C5 111°; N2-C4-C5-O6 176°; C4-C5-O6-B7 -151°; C5-O6-B7-O8 -177°; O6-B7-O8-H25 -179°; N2 on C4 axial; C5 on C4 equatorial; C20 on C19 equatorial | 18.86
5: O1-N2-C4-C5 -91°; N2-C4-C5-O6 -65°; C4-C5-O6-B7 -122°; C5-O6-B7-O8 3°; O6-B7-O8-H25 -179°; N2 on C4 axial; C5 on C4 equatorial; C20 on C19 equatorial | 25.64

CNc1ccc2nc(C)cnc2c1:

conformer: shape; ΔE (kJ/mol)
1: C1-N2-C3-C4 -167°; 0.00
2: C1-N2-C3-C4 -20°; 5.64

CCOC(=O)[C@H](N)C=O:

conformer: shape | ΔE (kJ/mol)
1: C1-C2-O3-C4 180°; C2-O3-C4-O5 0°; O3-C4-C6-N7 -173°; C4-C6-N7-H16 -3°; C4-C6-C8-O9 123°; hydrogen bond N7-H···O5 2.24 Å; hydrogen bond N7-H···O9 2.20 Å | 0.00
2: C1-C2-O3-C4 -82°; C2-O3-C4-O5 -1°; O3-C4-C6-N7 -173°; C4-C6-N7-H16 -5°; C4-C6-C8-O9 124°; hydrogen bond N7-H···O5 2.23 Å; hydrogen bond N7-H···O9 2.21 Å | 0.34
3: C1-C2-O3-C4 178°; C2-O3-C4-O5 5°; O3-C4-C6-N7 -158°; C4-C6-N7-H16 79°; C4-C6-C8-O9 -7° | 5.20
4: C1-C2-O3-C4 179°; C2-O3-C4-O5 0°; O3-C4-C6-N7 10°; C4-C6-N7-H16 -11°; C4-C6-C8-O9 131°; hydrogen bond N7-H···O9 2.21 Å | 6.18

O=C[C@H]1SCO[C@@]1(Cl)[N+](=O)[O-]:

1: O1-C2-C3-S4 15°; O6-C7-N9-O10 171° | 0.00
2: O1-C2-C3-S4 -104°; O6-C7-N9-O10 -24° | 2.50
3: O1-C2-C3-S4 138°; O6-C7-N9-O10 -3° | 2.66
4: O1-C2-C3-S4 137°; O6-C7-N9-O10 -135° | 7.70

NS(=O)(=O)c1ccc([N+](=O)[O-])cc1:

1: H14-N1-S2-O3 -3°; N1-S2-C5-C6 -91°; C7-C8-N9-O10 -179° | 0.00
2: H14-N1-S2-O3 -178°; N1-S2-C5-C6 -88°; C7-C8-N9-O10 -1° | 1.22